Electron affinities of radicals, computed (gas phase, 298.15 K, from a machine-learned potential, ±2 kJ/mol)

radical              anion                 electron affinity (kJ/mol)
O=C1OC[C]1C1CC1      O=C1OC[C-]1C1CC1      164
NC=CC(=O)[CH]C1CCC1  NC=CC(=O)[CH-]C1CCC1  166
[NH]C=CC(=O)CC1CCC1  [NH-]C=CC(=O)CC1CCC1  232
CP(C)[CH]C(=O)SCCF   CP(C)[CH-]C(=O)SCCF   243